Distorted molecules: calculated positions (bohr) and forces (hartree/bohr, ±0.00018); atoms in the order of the SMILES, hydrogens last

**O=C/C=C/P**

Energy above the relaxed shape: 0.0720 hartree

atom	x (bohr)	y (bohr)	z (bohr)	Fx (hartree/bohr)	Fy (hartree/bohr)	Fz (hartree/bohr)
O1	-5.369	1.652	-0.066	-0.2759	0.1099	0.1236
C2	-3.613	1.016	-0.827	0.3069	-0.1377	-0.1314
C3	-1.057	0.424	0.765	-0.0444	0.0137	-0.0061
C4	0.830	-0.817	-0.280	0.0310	0.0087	0.0230
P5	3.918	-1.553	1.065	-0.0399	-0.0754	-0.0060
H6	-3.393	0.328	-3.011	0.0040	0.0137	0.0324
H7	-1.022	0.936	2.763	-0.0033	0.0031	-0.0054
H8	0.840	-1.286	-2.165	-0.0113	-0.0110	-0.0462
H9	5.340	-0.647	-0.802	0.0220	0.0303	-0.0189
H10	3.675	-0.024	2.987	0.0109	0.0448	0.0349

**CC(=O)[C@H](C=O)CO**

Energy above the relaxed shape: 0.1861 hartree

atom	x (bohr)	y (bohr)	z (bohr)	Fx (hartree/bohr)	Fy (hartree/bohr)	Fz (hartree/bohr)
C1	-2.255	-1.852	-2.761	-0.0692	-0.0987	-0.1016
C2	-1.172	-1.610	-0.530	0.0981	-0.0521	0.2153
O3	-1.047	-3.652	1.265	-0.0045	0.1283	-0.1001
C4	0.113	1.124	0.030	-0.0379	-0.0013	0.0584
C5	2.614	1.427	-1.155	-0.0211	-0.0834	-0.1517
O6	2.917	0.033	-3.390	0.0060	0.0831	0.1279
C7	0.674	1.541	3.062	-0.0897	-0.0200	-0.0399
O8	2.496	-0.154	3.466	0.0919	0.1944	0.0305
H9	-1.015	-1.786	-4.415	-0.0021	0.0014	0.0068
H10	-3.737	-0.627	-2.924	-0.0344	0.0484	-0.0115
H11	-3.422	-3.703	-2.618	0.0265	0.0198	-0.0137
H12	-1.194	2.737	-0.599	0.0158	-0.0244	0.0005
H13	3.730	3.043	-0.628	0.0167	-0.0013	-0.0003
H14	-1.253	1.664	4.330	0.0467	-0.0181	-0.0288
H15	1.450	3.326	3.264	0.0177	0.0372	0.0033
H16	2.225	-1.687	3.533	-0.0606	-0.2133	0.0049

**Cc1ccc([C@H]2C[C@H]2/C=C\[C@H]2CO2)cc1**

Energy above the relaxed shape: 0.0696 hartree

atom	x (bohr)	y (bohr)	z (bohr)	Fx (hartree/bohr)	Fy (hartree/bohr)	Fz (hartree/bohr)
C1	0.260	3.983	8.297	-0.0022	-0.0103	0.0837
C2	-0.456	3.222	5.908	0.0950	0.1350	-0.1605
C3	0.851	5.050	3.691	-0.0304	-0.0437	0.0292
C4	0.437	4.587	1.136	0.0107	0.0135	0.0308
C5	-1.087	2.589	0.356	-0.0174	-0.0236	0.0069
C6	-1.588	2.088	-2.368	0.0002	-0.0002	-0.0003
C7	0.442	2.405	-4.311	-0.0007	-0.0004	0.0003
C8	-0.474	-0.226	-3.663	-0.0003	0.0005	-0.0005
C9	1.207	-1.910	-2.226	0.0004	-0.0003	0.0000
C10	1.408	-4.418	-2.479	-0.0003	-0.0001	-0.0003
C11	-0.026	-5.996	-4.266	0.0002	0.0003	0.0006
C12	1.031	-8.373	-5.215	0.0001	-0.0001	-0.0007
O13	-0.858	-8.400	-3.299	-0.0002	0.0000	0.0002
C14	-2.189	1.063	2.207	0.0088	0.0126	-0.0311
C15	-1.771	1.527	4.753	-0.0545	-0.0722	0.0287
H16	-1.344	3.402	9.446	0.0032	0.0025	0.0193
H17	1.906	2.914	8.933	0.0005	0.0010	0.0036
H18	0.630	5.974	8.661	-0.0027	-0.0011	-0.0096
H19	2.034	6.621	4.253	-0.0006	-0.0003	0.0034
H20	1.296	5.800	-0.267	0.0007	0.0013	-0.0002
H21	-3.483	2.546	-2.983	-0.0002	0.0002	-0.0002
H22	-0.055	3.171	-6.135	0.0000	0.0000	0.0000
H23	2.305	2.899	-3.640	0.0005	0.0000	0.0000
H24	-1.690	-1.105	-5.047	0.0002	0.0001	0.0002
H25	2.385	-0.994	-0.823	-0.0001	-0.0001	0.0000
H26	2.716	-5.440	-1.280	0.0000	0.0001	0.0000
H27	-1.428	-5.069	-5.431	-0.0001	-0.0001	-0.0001
H28	2.897	-8.941	-4.596	0.0001	0.0001	0.0001
H29	0.432	-9.081	-7.040	0.0001	-0.0001	0.0002
H30	-3.366	-0.509	1.635	0.0008	0.0007	0.0018
H31	-2.641	0.317	6.155	-0.0120	-0.0152	-0.0056

**C/N=C\CC#N**

Energy above the relaxed shape: 0.0137 hartree

atom	x (bohr)	y (bohr)	z (bohr)	Fx (hartree/bohr)	Fy (hartree/bohr)	Fz (hartree/bohr)
C1	2.479	-2.521	-0.899	0.0025	0.0557	0.0001
N2	-0.179	-2.364	-1.522	-0.0099	-0.0042	0.0011
C3	-1.586	-0.563	-0.794	0.0582	0.0093	0.0306
C4	-0.628	1.697	0.935	-0.0319	-0.0022	-0.0201
C5	-2.752	3.473	1.407	0.1130	-0.0897	-0.0252
N6	-4.337	4.789	1.754	-0.1009	0.0824	0.0217
H7	2.963	-4.273	-0.116	0.0011	-0.0265	0.0114
H8	3.207	-0.958	0.405	-0.0094	-0.0200	-0.0150
H9	3.482	-2.339	-2.684	0.0033	-0.0007	-0.0002
H10	-3.496	-0.596	-1.255	-0.0322	0.0017	-0.0099
H11	0.883	2.698	-0.014	0.0021	0.0026	-0.0017
H12	0.050	1.090	2.747	0.0041	-0.0082	0.0072